Bonds broken and formed (computed, gas phase, 298.15 K, bond dissociation enthalpies in kcal/mol, machine-learned potential, ±0.4 kcal/mol):

C=C=CC1CO1 + ammonia (N) → C=C=CN + ethylene oxide (C1CO1); broken C-C in C=C=CC1CO1 86.2, N-H in ammonia (N) 107.2; formed C-N in C=C=CN 77.1, C-H in ethylene oxide (C1CO1) 103.9; ΔH 193.4 - 181.0 = 12.4 kcal/mol